**Computed bond dissociation enthalpy by substituent (gas phase, 298.15 K, ±2 kJ/mol)**

| substituent | molecule | product | bond dissociation enthalpy (kJ/mol) |
| --- | --- | --- | --- |
| H | NC(=O)N1CC1 | NC(=O)N1[CH]C1 + [H] | 438.7 |
| 4-cyanophenyl | N#Cc1ccc(C2CN2C(N)=O)cc1 | N#Cc1ccc(C2[CH]N2C(N)=O)cc1 + [H] | 443.6 |
| benzyl | NC(=O)N1CC1Cc1ccccc1 | NC(=O)N1[CH]C1Cc1ccccc1 + [H] | 442.3 |
| methylthio | CSC1CN1C(N)=O | CSC1[CH]N1C(N)=O + [H] | 440.0 |
| acetamido | CC(=O)NC1CN1C(N)=O | CC(=O)NC1[CH]N1C(N)=O + [H] | 435.4 |

| substituent | molecule | product | bond dissociation enthalpy (kJ/mol) |
| --- | --- | --- | --- |
| hydroxy | CSCOC(=O)C(N)O | CSCOC(=O)C([NH])O + [H] | 429.9 |
| acetoxy | CSCOC(=O)C(N)OC(C)=O | CSCOC(=O)C([NH])OC(C)=O + [H] | 435.7 |
| ethyl | CCC(N)C(=O)OCSC | CCC([NH])C(=O)OCSC + [H] | 422.0 |
| methylthio | CSCOC(=O)C(N)SC | CSCOC(=O)C([NH])SC + [H] | 425.4 |
| acetyl | CSCOC(=O)C(N)C(C)=O | CSCOC(=O)C([NH])C(C)=O + [H] | 419.5 |

| substituent | molecule | product | bond dissociation enthalpy (kJ/mol) |
| --- | --- | --- | --- |
| mercapto | OCc1ccc2ccc(S)cc2n1 | OCc1c[c]c2ccc(S)cc2n1 + [H] | 471.6 |
| hydroxymethyl | OCc1ccc2ccc(CO)nc2c1 | OCc1ccc2[c]cc(CO)nc2c1 + [H] | 471.5 |
| bromo | OCc1ccc2ccc(Br)cc2n1 | OCc1c[c]c2ccc(Br)cc2n1 + [H] | 472.2 |
| ethynyl | C#Cc1ccc2ccc(CO)nc2c1 | C#Cc1ccc2[c]cc(CO)nc2c1 + [H] | 471.8 |
| methylthio | CSc1ccc2ccc(CO)nc2c1 | CSc1ccc2[c]cc(CO)nc2c1 + [H] | 471.3 |